Reaction thermochemistry (calculated, isolated molecules, 298.15 K, from a machine-learned potential, ±0.02 eV):

reaction: type | heat of reaction (eV)
CC(=O)N1CC1CN + ClCl (chlorine) → CC(=O)N1CC1(Cl)CN + Cl (hydrogen chloride): chlorination of a saturated carbon | -1.271
CC(=O)N1CC1CN + ClCl (chlorine) → CC(=O)N1C(Cl)C1CN + Cl (hydrogen chloride): chlorination of a saturated carbon | -1.219
CC(=O)NN1CC1 + ClCl (chlorine) → O=C(CCl)NN1CC1 + Cl (hydrogen chloride): chlorination of a saturated carbon | -1.153
CC(=O)NN1CC1 + ClCl (chlorine) → CC(=O)NN1CC1Cl + Cl (hydrogen chloride): chlorination of a saturated carbon | -1.286
CC(=O)NN1CC1CO + O (water) → CC(=O)O (acetic acid) + NN1CC1CO: hydrolysis of the C(=O)-N bond | 0.160
CC(=O)NN1CC1CO + ClCl (chlorine) → CC(=O)NN1CC1(Cl)CO + Cl (hydrogen chloride): chlorination of a saturated carbon | -1.166
CC(C)C1CN1O + ClCl (chlorine) → CC(C)(Cl)C1CN1O + Cl (hydrogen chloride): chlorination of a saturated carbon | -1.398
CC(C)C1CN1O + C (methane) → CC (ethane) + CCC1CN1O: exchange of groups with methane | 0.198
CC(C)N1CC1 + ClCl (chlorine) → CC(C)N1CC1Cl + Cl (hydrogen chloride): chlorination of a saturated carbon | -1.293
CC(C)N1CC1 + ClCl (chlorine) → CC(CCl)N1CC1 + Cl (hydrogen chloride): chlorination of a saturated carbon | -1.226
CC(C)N1CC1P(C)C + C (methane) → CC (ethane) + CCN1CC1P(C)C: exchange of groups with methane | 0.294
CC(C)N1CC1P(C)C + ClCl (chlorine) → CC(C)N1CC1(Cl)P(C)C + Cl (hydrogen chloride): chlorination of a saturated carbon | -1.293
CCN1CC1 + C (methane) → CC (ethane) + CN1CC1: exchange of groups with methane | 0.211
CCN1CC1 + ClCl (chlorine) → CC(Cl)N1CC1 + Cl (hydrogen chloride): chlorination of a saturated carbon | -1.492
CCN1CC1C#N + ClCl (chlorine) → CCN1C(Cl)C1C#N + Cl (hydrogen chloride): chlorination of a saturated carbon | -1.218
CCN1CC1C#N + ClCl (chlorine) → CC(Cl)N1CC1C#N + Cl (hydrogen chloride): chlorination of a saturated carbon | -1.437